Calculated positions (bohr) and forces (hartree/bohr, ±0.00018), one bond to hydrogen stretched or pressed. Atoms in the order of the SMILES, hydrogens last

molecule,bond,relaxed length (bohr),length (bohr),"force on H, away from its neighbour (hartree/bohr)",energy above the relaxed shape (hartree)
Cc1ccc([C@@H]2COC(=O)[C@@H]2C(C)C)cc1,C13–H27,2.065,2.684,-0.0851,0.0358

**Cc1ccc([C@@H]2COC(=O)[C@@H]2C(C)C)cc1**

atom x y z Fx Fy Fz
C1 1.015 -8.738 -1.027 -0.0005 -0.0001 0.0001
C2 0.916 -6.020 -0.213 0.0005 -0.0002 -0.0001
C3 -1.381 -4.744 -0.023 -0.0001 -0.0004 0.0000
C4 -1.497 -2.248 0.781 0.0000 0.0004 -0.0001
C5 0.704 -0.934 1.416 0.0005 -0.0003 0.0002
C6 0.672 1.758 2.358 0.0003 0.0005 0.0004
C7 -0.738 2.026 4.874 0.0001 -0.0001 -0.0004
O8 -3.338 2.439 4.213 0.0000 0.0002 0.0001
C9 -3.506 3.310 1.806 -0.0002 -0.0003 0.0000
O10 -5.508 3.697 0.826 0.0001 0.0000 0.0000
C11 -0.857 3.625 0.732 -0.0004 -0.0004 0.0000
C12 -0.640 3.442 -2.140 0.0043 0.0078 0.0032
C13 2.133 3.446 -2.926 0.0277 0.0552 0.0216
C14 -2.021 5.622 -3.425 -0.0006 0.0006 0.0002
C15 3.002 -2.209 1.219 -0.0005 0.0000 0.0000
C16 3.109 -4.710 0.419 -0.0001 0.0004 0.0000
H17 0.816 -9.994 0.596 0.0000 0.0000 -0.0001
H18 -0.506 -9.172 -2.341 0.0001 0.0000 0.0000
H19 2.805 -9.175 -1.940 0.0002 0.0000 0.0000
H20 -3.113 -5.716 -0.513 -0.0002 -0.0001 -0.0001
H21 -3.326 -1.343 0.902 0.0000 0.0000 0.0001
H22 2.618 2.394 2.575 -0.0003 0.0001 -0.0002
H23 -0.064 3.654 5.946 -0.0001 0.0000 0.0000
H24 -0.656 0.341 6.041 -0.0001 -0.0001 0.0000
H25 -0.272 5.536 1.298 0.0002 -0.0003 -0.0006
H26 -1.498 1.662 -2.739 0.0015 -0.0009 -0.0010
H27 3.339 5.689 -2.079 -0.0379 -0.0713 -0.0269
H28 2.290 3.389 -4.979 0.0026 0.0054 0.0016
H29 3.160 1.830 -2.170 0.0027 0.0049 0.0024
H30 -4.009 5.664 -2.917 0.0000 -0.0003 -0.0002
H31 -1.861 5.453 -5.471 0.0000 0.0000 -0.0002
H32 -1.166 7.422 -2.877 0.0000 -0.0009 0.0000
H33 4.735 -1.229 1.692 0.0000 0.0001 0.0000
H34 4.922 -5.646 0.277 0.0001 -0.0001 0.0000